Geometry (computed, isolated molecules, Å, at the energy minimum)

21
C9H10O2
C 0.9068 -2.1825 -1.9711
C -0.1550 -0.5319 1.3870
H -1.0273 4.0840 1.9967
C -0.2151 -1.7995 -2.9036
C -0.2007 0.9520 1.4866
O 0.8957 1.6234 1.0350
C 0.8631 -1.7273 -0.5643
C -0.5781 3.1386 1.7519
H -0.0026 -2.2019 -3.8886
H -1.1638 -2.1967 -2.5435
H -0.9644 -0.6971 -0.6551
H -0.3115 -0.7158 -2.9615
H 1.7142 -2.0273 0.0351
C 0.6467 2.9499 1.2078
C -1.1336 1.8298 1.9337
H -2.0936 1.5753 2.3470
H 0.7167 -0.9161 1.9182
O 1.8444 -2.8550 -2.3568
H 1.4291 3.6175 0.8993
H -1.0452 -0.9199 1.8841
C -0.1258 -0.9993 -0.0378

Structure: CC(=O)/C=C/Cc1ccco1

21
C9H10O2
H 0.4713 -2.0902 -1.5153
H -0.9998 2.7883 -3.0031
H 1.6676 -0.6154 2.2017
H -0.1755 -1.0875 4.0521
H 0.0614 0.6366 3.8236
C 0.8449 -0.7091 1.5036
H -1.8736 0.9383 -1.1532
C 1.1160 -1.0896 0.2471
H -1.5919 -0.0237 3.8440
H -0.8511 -1.5373 -0.4696
H 1.4051 1.8044 -3.8405
C -0.5670 -0.2085 3.5397
C -0.5020 -0.4081 2.0473
C -0.5061 1.8865 -2.6882
C 0.1258 -1.2838 -0.8676
O -1.4957 -0.3137 1.3506
C -0.9688 0.9224 -1.7339
H 2.1559 -1.2582 -0.0083
C -0.0178 -0.0421 -1.6767
C 0.6908 1.4340 -3.1296
O 1.0105 0.2566 -2.5239

Structure: CC(=O)/C=C\Cc1ccco1

45
C16H22ClN3OS2
H -3.0290 -2.0345 4.0566
H 1.3765 -2.8393 0.7960
C -0.7465 0.1286 -4.4214
N 2.6043 -3.0791 3.8538
H 0.0306 -0.3123 -5.0414
S -2.9287 -0.0715 -2.1681
H -0.7231 1.2173 -4.5632
Cl 2.9562 0.5018 2.8035
C -0.0574 -1.3454 2.2557
H -2.3054 -0.1906 -5.8436
C -0.9082 -2.5824 4.0644
H 2.3905 2.8324 0.0664
C 0.9591 0.5158 0.9346
H 1.9329 -1.6095 -0.3345
H 1.3753 0.2711 -1.1909
H -0.8551 -3.2333 4.9224
H 0.1771 1.1578 2.8356
C 1.7645 -1.8264 0.7204
C 1.5459 -2.6856 3.5902
H -2.1196 -1.4947 -4.6626
C -3.2018 0.2172 -3.9359
H -0.7558 -0.7690 -0.6232
H -1.1690 1.5583 -2.3257
N -0.7203 0.2269 -0.8109
H -4.1814 -0.2011 -4.1587
C 0.2352 -2.2196 3.2875
C -1.1973 0.4806 -2.1233
H -3.2506 1.2935 -4.1139
C 0.6164 0.7352 -0.5514
C 0.1559 1.4928 1.8003
O -0.3941 -0.1799 -3.0808
H 3.0994 2.9939 1.6628
C 2.2965 2.5182 1.1066
C 0.8912 2.8413 1.6611
H -0.8811 1.5455 1.4790
H 0.3590 3.5122 0.9888
C 2.4053 1.0015 1.1724
C -2.1149 -0.4121 -4.7907
S -1.7659 -1.0138 2.2353
C -2.0445 -1.9827 3.6246
H 2.7165 -1.7799 1.2518
H 3.1227 0.5800 0.4731
H 0.6165 1.8026 -0.7749
H 0.9527 3.3395 2.6254
N 0.7696 -0.9011 1.2468

Structure: CN(c1sccc1C#N)[C@@]1(CN[C@H]2OCCCS2)CCC[C@H]1Cl

14
C4H6O3S
H -1.0134 1.6404 1.1919
S 1.0390 1.4900 -0.0087
H -1.1073 2.4198 -0.4271
C 0.6399 -1.2835 -0.2980
H -0.2316 -3.0492 0.6860
H 1.5441 -1.2999 0.2927
H -1.4305 -2.0326 -0.2911
O 0.4449 -2.3615 -1.2041
O -0.6233 0.2250 -1.6684
C -0.5079 2.2765 0.4686
C -0.4040 -2.2974 -0.0721
O 1.7062 0.9953 1.2194
C 0.1908 0.0465 -0.8068
H -0.2469 3.2305 0.9177

Structure: C[S@@](=O)C(=O)[C@H]1CO1